**Reaction enthalpies from bond strengths, computed (isolated molecules, 298.15 K, bond dissociation enthalpies in kJ/mol, from a machine-learned potential, ±3 kJ/mol)**

CN(CNC(=O)c1ncno1)C(=O)c1conn1 + S (hydrogen sulfide) → Sc1ncno1 + CN(CNC=O)C(=O)c1conn1: ΔH 32.5 kJ/mol
  broken: C-C in CN(CNC(=O)c1ncno1)C(=O)c1conn1 445.8, S-H in S (hydrogen sulfide) 380.5
  formed: C-S in Sc1ncno1 396.2, C-H in CN(CNC=O)C(=O)c1conn1 397.6